Computed heats of reaction (gas phase, 298.15 K, ±0.03 eV)

reaction	type	reaction enthalpy (eV)	Gibbs energy of reaction (eV)
C=Cc1coc(C(=O)OC)n1 + O (water) ⇌ C=Cc1coc(C(=O)O)n1 + CO (methanol)	hydrolysis of the C(=O)-O bond	0.192	0.150